## Calculated conformers (isolated molecules, atoms numbered as in the SMILES, hydrogens last, ±0.004 eV)

### Nc1cc2ccc(/C=N\O)nc2nn1

conformer: shape, energy above the lowest (eV)
- 1: H15-N1-C2-C3 28°; C6-C7-C8-N9 -179°; C8-N9-O10-H21 0°; hydrogen bond O10-H···N11 1.74 Å, 0.000
- 2: H15-N1-C2-C3 -165°; C6-C7-C8-N9 1°; C8-N9-O10-H21 -180°, 0.072
- 3: H15-N1-C2-C3 -29°; C6-C7-C8-N9 150°; C8-N9-O10-H21 -178°, 0.290

### C=C[C@@H]1CC[C@@H](NS(=O)(=O)c2cnnc(P(C)C)c2)CN1

- 1: C1-C2-C3-C4 110°; C5-C6-N7-S8 -151°; C6-N7-S8-O9 -160°; N7-S8-C11-C12 79°; N14-C15-P16-C17 -46°; C2 on C3 equatorial; N7 on C6 equatorial, 0.000
- 2: C1-C2-C3-C4 110°; C5-C6-N7-S8 -87°; C6-N7-S8-O9 25°; N7-S8-C11-C12 95°; N14-C15-P16-C17 117°; C2 on C3 equatorial; N7 on C6 equatorial, 0.010
- 3: C1-C2-C3-C4 -6°; C5-C6-N7-S8 -87°; C6-N7-S8-O9 27°; N7-S8-C11-C12 -68°; N14-C15-P16-C17 -116°; C2 on C3 equatorial; N7 on C6 equatorial, 0.049
- 4: C1-C2-C3-C4 -7°; C5-C6-N7-S8 -92°; C6-N7-S8-O9 26°; N7-S8-C11-C12 -75°; N14-C15-P16-C17 146°; C2 on C3 equatorial; N7 on C6 equatorial, 0.056
- 5: C1-C2-C3-C4 -7°; C5-C6-N7-S8 -155°; C6-N7-S8-O9 -161°; N7-S8-C11-C12 -93°; N14-C15-P16-C17 116°; C2 on C3 equatorial; N7 on C6 equatorial, 0.069

### C=C[C@@H]1CC[C@H](NS(=O)(=O)c2cnnc(P(C)C)c2)CN1

- 1: C1-C2-C3-C4 -120°; C5-C6-N7-S8 132°; C6-N7-S8-O9 -48°; N7-S8-C11-C12 -88°; N14-C15-P16-C17 -27°; C2 on C3 equatorial; N7 on C6 axial, 0.000
- 2: C1-C2-C3-C4 126°; C5-C6-N7-S8 180°; C6-N7-S8-O9 -152°; N7-S8-C11-C12 72°; N14-C15-P16-C17 -130°; C2 on C3 equatorial; N7 on C6 axial, 0.103
- 3: C1-C2-C3-C4 133°; C5-C6-N7-S8 145°; C6-N7-S8-O9 48°; N7-S8-C11-C12 -75°; N14-C15-P16-C17 -121°; C2 on C3 equatorial; N7 on C6 axial, 0.150
- 4: C1-C2-C3-C4 -121°; C5-C6-N7-S8 89°; C6-N7-S8-O9 -25°; N7-S8-C11-C12 -94°; N14-C15-P16-C17 -21°; C2 on C3 axial; N7 on C6 equatorial, 0.234

### N[C@@](O)(Cc1cccs1)[N+](=O)[O-]

- 1: H13-N1-C2-O3 171°; N1-C2-O3-H15 -153°; N1-C2-C4-C5 176°; C2-C4-C5-C6 -97°; N1-C2-N10-O11 135°; hydrogen bond O3-H···O11 2.05 Å, 0.000
- 2: H13-N1-C2-O3 176°; N1-C2-O3-H15 -164°; N1-C2-C4-C5 61°; C2-C4-C5-C6 90°; N1-C2-N10-O11 164°; hydrogen bond O3-H···O11 2.16 Å, 0.019
- 3: H13-N1-C2-O3 53°; N1-C2-O3-H15 -164°; N1-C2-C4-C5 56°; C2-C4-C5-C6 -84°; N1-C2-N10-O11 164°; hydrogen bond O3-H···O11 2.15 Å, 0.033
- 4: H13-N1-C2-O3 -69°; N1-C2-O3-H15 -46°; N1-C2-C4-C5 -57°; C2-C4-C5-C6 -77°; N1-C2-N10-O11 113°, 0.104
- 5: H13-N1-C2-O3 -53°; N1-C2-O3-H15 -72°; N1-C2-C4-C5 173°; C2-C4-C5-C6 -93°; N1-C2-N10-O11 105°, 0.123

### CS(=O)(=O)c1ccncc1Cc1ccccc1

- 1: C1-S2-C5-C6 94°; C9-C10-C11-C12 -109°; C10-C11-C12-C13 49°, 0.000
- 2: C1-S2-C5-C6 107°; C9-C10-C11-C12 66°; C10-C11-C12-C13 72°, 0.094
- 3: C1-S2-C5-C6 102°; C9-C10-C11-C12 -13°; C10-C11-C12-C13 -81°, 0.129

### CC(C)(C)C[C@@H](Cc1ccccc1)N=O

- 1: C1-C2-C5-C6 54°; C2-C5-C6-C7 156°; C5-C6-C7-C8 -67°; C6-C7-C8-C9 107°; C5-C6-N14-O15 139°, 0.000
- 2: C1-C2-C5-C6 -68°; C2-C5-C6-C7 150°; C5-C6-C7-C8 -67°; C6-C7-C8-C9 108°; C5-C6-N14-O15 135°, 0.000
- 3: C1-C2-C5-C6 54°; C2-C5-C6-C7 157°; C5-C6-C7-C8 -178°; C6-C7-C8-C9 -95°; C5-C6-N14-O15 132°, 0.033
- 4: C1-C2-C5-C6 55°; C2-C5-C6-C7 150°; C5-C6-C7-C8 55°; C6-C7-C8-C9 83°; C5-C6-N14-O15 -14°, 0.067